**Hydrolysis of the C(=O)-N bond with O by substituent (calculated, gas phase, 298.15 K, machine-learned potential, ±0.8 kcal/mol)**

substituent: molecule | product | reaction enthalpy (kcal/mol)
dimethylamino: COC(=O)CNC(=O)OCN(C)C | CN(C)COC(=O)O + COC(=O)CN | 7.0
aminomethyl: COC(=O)CNC(=O)OCCN | COC(=O)CN + NCCOC(=O)O | 7.2
vinyl: C=CCOC(=O)NCC(=O)OC | C=CCOC(=O)O + COC(=O)CN | 7.9
hydroxymethyl: COC(=O)CNC(=O)OCCO | COC(=O)CN + O=C(O)OCCO | 8.0
methylthio: COC(=O)CNC(=O)OCSC | COC(=O)CN + CSCOC(=O)O | 8.5
methoxycarbonyl: COC(=O)CNC(=O)OCC(=O)OC | COC(=O)CN + COC(=O)COC(=O)O | 8.6
acetoxy: COC(=O)CNC(=O)OCOC(C)=O | CC(=O)OCOC(=O)O + COC(=O)CN | 8.8
cyano: COC(=O)CNC(=O)OCC#N | COC(=O)CN + N#CCOC(=O)O | 9.3